**Enthalpies of isomers (computed, gas phase, 298.15 K, machine-learned potential, ±0.3 kcal/mol)**

**C13H23FN6O2S**

isomer: relative enthalpy (kcal/mol)
CN([C@H]1NC[C@H](S[C@H]2CCCCCNC2)N1)[C@@](F)(C#N)[N+](=O)[O-]: 0.0
CN([C@H]1NC[C@H](S[C@@H]2CCCCCNC2)N1)[C@@](F)(C#N)[N+](=O)[O-]: 0.6
CN([C@H]1NC[C@H](S[C@H]2CCCCCNC2)N1)[C@](F)(C#N)[N+](=O)[O-]: 1.8
CN([C@H]1NC[C@@H](S[C@H]2CCCCCNC2)N1)[C@](F)(C#N)[N+](=O)[O-]: 2.1

**C7H7F3N2O3**

CC(=O)N[C@H]1C(=O)NC(=O)[C@@H]1C(F)(F)F: 0.0
CC(=O)N[C@H]1C(=O)NC(=O)[C@H]1C(F)(F)F: 2.3